**Proton affinities (calculated, isolated molecules, 298.15 K, machine-learned potential, ±1.9 kJ/mol)**

OCCN1C=CCC1:

| ion formed | atom | proton affinity (kJ/mol) |
| --- | --- | --- |
| OCC[NH+]1C=CCC1 | N | 955.4 |

ON1C=CCC1:

| ion formed | atom | proton affinity (kJ/mol) |
| --- | --- | --- |
| O[NH+]1C=CCC1 | N | 892.6 |

SN1C=CCC1:

| ion formed | atom | proton affinity (kJ/mol) |
| --- | --- | --- |
| S[NH+]1C=CCC1 | N | 879.4 |
| [SH2+]N1C=CCC1 | S | 766.7 |

C#CC1COC1=O:

| ion formed | atom | proton affinity (kJ/mol) |
| --- | --- | --- |
| C#CC1COC1=[OH+] | O | 781.8 |

C#CCC1COC1=O:

| ion formed | atom | proton affinity (kJ/mol) |
| --- | --- | --- |
| C#CCC1COC1=[OH+] | O | 809.0 |

C=CC1COC1=O:

| ion formed | atom | proton affinity (kJ/mol) |
| --- | --- | --- |
| C=CC1COC1=[OH+] | O | 801.9 |

C=CCC1COC1=O:

| ion formed | atom | proton affinity (kJ/mol) |
| --- | --- | --- |
| C=CCC1COC1=[OH+] | O | 816.2 |

CC(=O)OC1COC1=O:

| ion formed | atom | proton affinity (kJ/mol) |
| --- | --- | --- |
| CC(=O)OC1COC1=[OH+] | O | 812.2 |
| CC(=[OH+])OC1COC1=O | O | 811.3 |